Conformers (computed, isolated molecules, atoms numbered as in the SMILES, hydrogens last, machine-learned potential, ±0.1 kcal/mol)

COc1ccc(-c2cc(Cl)on2)cc1:

| conformer | shape | relative energy (kcal/mol) |
| --- | --- | --- |
| 1 | C1-O2-C3-C4 -180°; C5-C6-C7-C8 180° | 0.00 |
| 2 | C1-O2-C3-C4 0°; C5-C6-C7-C8 180° | 0.01 |

COc1ccc(-c2cc(O)on2)cc1:

| conformer | shape | relative energy (kcal/mol) |
| --- | --- | --- |
| 1 | C1-O2-C3-C4 0°; C5-C6-C7-C8 1°; C8-C9-O10-H21 -180° | 0.00 |
| 2 | C1-O2-C3-C4 0°; C5-C6-C7-C8 179°; C8-C9-O10-H21 -1° | 1.58 |
| 3 | C1-O2-C3-C4 180°; C5-C6-C7-C8 174°; C8-C9-O10-H21 0° | 1.61 |

COc1ccc(-c2cc(OC)no2)cc1:

| conformer | shape | relative energy (kcal/mol) |
| --- | --- | --- |
| 1 | C1-O2-C3-C4 0°; C5-C6-C7-C8 180°; C8-C9-O10-C11 180° | 0.00 |
| 2 | C1-O2-C3-C4 -180°; C5-C6-C7-C8 0°; C8-C9-O10-C11 0° | 3.82 |
| 3 | C1-O2-C3-C4 -180°; C5-C6-C7-C8 -180°; C8-C9-O10-C11 0° | 4.02 |
| 4 | C1-O2-C3-C4 0°; C5-C6-C7-C8 -14°; C8-C9-O10-C11 -2° | 4.09 |